**Computed reaction energies (gas phase, 298.15 K, from a machine-learned potential, ±0.03 eV)**

| reaction | type | ΔH (eV) |
| --- | --- | --- |
| Clc1cnc(Br)cn1 + nitric acid, O[N+](=O)[O-] = O=[N+]([O-])c1nc(Br)cnc1Cl + water, O | nitration of the aromatic ring with nitric acid | -0.869 |
| Clc1cnc(Br)cn1 + chlorine, ClCl = Clc1ncc(Br)nc1Cl + hydrogen chloride, Cl | chlorination of the aromatic ring | -1.192 |
| Clc1cnc(Br)cn1 + hydrogen chloride, Cl = Clc1cnc(Cl)cn1 + hydrogen bromide, Br | exchange of bromine for chlorine | 0.028 |
| Clc1cnc(Br)cn1 + nitric acid, O[N+](=O)[O-] = O=[N+]([O-])c1nc(Cl)cnc1Br + water, O | nitration of the aromatic ring with nitric acid | -0.872 |
| Clc1cnccn1 + chlorine, ClCl = Clc1cnc(Cl)cn1 + hydrogen chloride, Cl | chlorination of the aromatic ring | -1.254 |
| Clc1cnccn1 + nitric acid, O[N+](=O)[O-] = O=[N+]([O-])c1cnc(Cl)cn1 + water, O | nitration of the aromatic ring with nitric acid | -1.089 |
| Clc1cnccn1 + chlorine, ClCl = Clc1nccnc1Cl + hydrogen chloride, Cl | chlorination of the aromatic ring | -1.212 |
| Clc1cnccn1 + nitric acid, O[N+](=O)[O-] = O=[N+]([O-])c1nccnc1Cl + water, O | nitration of the aromatic ring with nitric acid | -0.923 |